# Tautomers, calculated (gas phase, 298.15 K, ±1.7 to 4 kJ/mol)

| tautomer A | tautomer B | ΔH (A to B) (kJ/mol) | ΔG (A to B) (kJ/mol) |
| --- | --- | --- | --- |
| CC=c1c(SC)cc(CN=O)cc1=C(O)OC1(CCO)CCCC1 | CCc1c(SC)cc(C=NO)cc1C(=O)OC1(CCO)CCCC1 | -270 | -269 |
| CC=c1c(SC)cc(C=NO)cc1=C(O)OC1(CCO)CCCC1 | CCc1c(SC)cc(C=NO)cc1C(=O)OC1(CCO)CCCC1 | -197 | -200 |
| CC=C1C(SC)=CC(CN=O)=CC1C(=O)OC1(CCO)CCCC1 | CCc1c(SC)cc(C=NO)cc1C(=O)OC1(CCO)CCCC1 | -201 | -197 |
| CC=C1C(SC)=CC(C=NO)=CC1C(=O)OC1(CCO)CCCC1 | CCc1c(SC)cc(C=NO)cc1C(=O)OC1(CCO)CCCC1 | -115 | -119 |
| CCc1cnc(OC(F)(F)F)[nH]1 | CCc1c[nH]c(OC(F)(F)F)n1 | -4 | -4 |
| CC=C1C=C(C#CC2CCCC3CCCCC23)NC(O)=N1 | CCc1cc(C#CC2CCCC3CCCCC23)nc(O)n1 | -84 | -82 |
| CCc1cc(C#CC2CCCC3CCCCC23)[nH]c(=O)n1 | CCc1cc(C#CC2CCCC3CCCCC23)nc(O)n1 | -18 | -18 |
| CC=C1C=C(C#CC2CCCC3CCCCC23)N=C(O)N1 | CCc1cc(C#CC2CCCC3CCCCC23)nc(O)n1 | -71 | -69 |
| CCc1cc(C#CC2CCCC3CCCCC23)nc(=O)[nH]1 | CCc1cc(C#CC2CCCC3CCCCC23)nc(O)n1 | -13 | -13 |
| CCc1cc(C=CC2CO2)cc(OC(=O)C2C=CN=N2)c1 | CCc1cc(C=CC2CO2)cc(OC(=O)c2cc[nH]n2)c1 | -128 | -127 |
| CCc1cc(C=CC2CO2)cc(OC(O)=C2C=CN=N2)c1 | CCc1cc(C=CC2CO2)cc(OC(=O)c2cc[nH]n2)c1 | -126 | -128 |
| CCc1cc(C=CC2CO2)cc(OC(=O)c2ccn[nH]2)c1 | CCc1cc(C=CC2CO2)cc(OC(=O)c2cc[nH]n2)c1 | 9 | 9 |
| CCc1cc(Cl)c(CN=O)c(C#N)n1 | CCc1cc(Cl)c(C=NO)c(C#N)n1 | -57 | -56 |
| CC=c1cc(Cl)c(=CNO)c(C#N)n1 | CCc1cc(Cl)c(C=NO)c(C#N)n1 | -110 | -111 |
| CC=C1C=C(Cl)C(C=NO)=C(C#N)N1 | CCc1cc(Cl)c(C=NO)c(C#N)n1 | -83 | -81 |
| CC=C1C=C(O)N=CN1 | CCc1cc(O)ncn1 | -91 | -89 |
| CCc1cc(=O)[nH]cn1 | CCc1cc(O)ncn1 | 2 | 3 |
| CCc1cc(=O)nc[nH]1 | CCc1cc(O)ncn1 | -36 | -35 |
| CC=C1CC(O)=NC=N1 | CCc1cc(O)ncn1 | -97 | -96 |
| CCC1=C(COc2ccns2)SC(=O)C1 | CCc1cc(O)sc1COc1ccns1 | 22 | 21 |
| CC=C1C=CC(C(=O)OC2(CO)OCC(CO)CO2)C=C1 | CCc1ccc(C(=O)OC2(CO)OCC(CO)CO2)cc1 | -120 | -119 |
| CC=c1ccc(=C(O)Oc2ccc3ccc(C(C)(C)C)cc3c2)o1 | CCc1ccc(C(=O)Oc2ccc3ccc(C(C)(C)C)cc3c2)o1 | -132 | -131 |
| CC=C1C=CC(C(=O)Oc2ccc3ccc(C(C)(C)C)cc3c2)O1 | CCc1ccc(C(=O)Oc2ccc3ccc(C(C)(C)C)cc3c2)o1 | -70 | -69 |
| CCc1ccc(CNCC2CC2OC(=O)C2C=NN=C2)cc1 | CCc1ccc(CNCC2CC2OC(=O)c2cn[nH]c2)cc1 | -122 | -119 |
| CCc1ccc(CNCC2CC2OC(O)=C2C=NN=C2)cc1 | CCc1ccc(CNCC2CC2OC(=O)c2cn[nH]c2)cc1 | -155 | -157 |
| CC=c1ccc2c(c1)C=C(NCN=C(C)O)NC=2 | CCc1ccc2cnc(NCNC(C)=O)cc2c1 | -198 | -199 |
| CC=c1ccc2c(c1)C=C(NCNC(C)=O)NC=2 | CCc1ccc2cnc(NCNC(C)=O)cc2c1 | -139 | -136 |
| C=C(O)NCNc1cc2cc(CC)ccc2cn1 | CCc1ccc2cnc(NCNC(C)=O)cc2c1 | -117 | -121 |
| CCc1ccc2c[nH]c(=NCNC(C)=O)cc2c1 | CCc1ccc2cnc(NCNC(C)=O)cc2c1 | -74 | -76 |